Isomers, computed (gas phase, 298.15 K, from a machine-learned potential, ±0.2 kcal/mol):

**C5H4O**

isomer: enthalpy above the lowest of these (kcal/mol)
C#C/C=C/C=O: 0.0
C#C/C=C\C=O: 0.8

**C14H14O2**

C#C/C=C\[C@H](OC=C)c1ccc(OC)cc1: 0.0
C#C/C=C/[C@H](OC=C)c1ccc(OC)cc1: 0.6